## Bond lengths and angles, calculated (gas phase, atoms numbered as in the SMILES, hydrogens last)

### CSc1nccc([Si](C)(C)C)n1

bond,length (Å)
C1-S2,1.797
S2-C3,1.751
C3:N4,1.334
N4:C5,1.335
C5:C6,1.385
C6:C7,1.397
C7-Si8,1.891
Si8-C9,1.862
Si8-C10,1.862
Si8-C11,1.867
C7:N12,1.345
N12:C3,1.337

angle,value (degrees)
C1-S2-C3,101.0
S2-C3-N4,119.5
S2-C3-N12,113.5
N4-C3-N12,127.0
C3-N4-C5,115.4
N4-C5-C6,122.7
C5-C6-C7,117.6
C6-C7-Si8,125.5
C6-C7-N12,120.2
Si8-C7-N12,114.3
C7-Si8-C9,107.2
C7-Si8-C10,107.7
C7-Si8-C11,108.8
C9-Si8-C10,110.9

### O=C(O)C/C=C/C=C\c1ccncc1

bond,length (Å)
O1=C2,1.202
C2-O3,1.348
C2-C4,1.507
C4-C5,1.492
C5=C6,1.340
C6-C7,1.452
C7=C8,1.346
C8-C9,1.469
C9:C10,1.396
C10:C11,1.388
C11:N12,1.336
N12:C13,1.335
C13:C14,1.389
C14:C9,1.396

angle,value (degrees)
O1-C2-O3,122.8
O1-C2-C4,125.9
O3-C2-C4,111.2
C2-C4-C5,112.5
C4-C5-C6,123.6
C5-C6-C7,122.2
C6-C7-C8,127.1
C7-C8-C9,127.2
C8-C9-C10,119.9
C8-C9-C14,123.4
C10-C9-C14,116.7
C9-C10-C11,119.6
C10-C11-N12,123.9
C11-N12-C13,116.4

### O=C(O)C/C=C\C=C/c1ccncc1

bond,length (Å)
O1=C2,1.201
C2-O3,1.349
C2-C4,1.507
C4-C5,1.495
C5=C6,1.342
C6-C7,1.454
C7=C8,1.347
C8-C9,1.468
C9:C10,1.396
C10:C11,1.389
C11:N12,1.335
N12:C13,1.336
C13:C14,1.387
C14:C9,1.396

angle,value (degrees)
O1-C2-O3,122.8
O1-C2-C4,126.2
O3-C2-C4,111.0
C2-C4-C5,112.3
C4-C5-C6,125.6
C5-C6-C7,125.3
C6-C7-C8,126.2
C7-C8-C9,127.1
C8-C9-C10,123.4
C8-C9-C14,119.8
C10-C9-C14,116.8
C9-C10-C11,119.2
C10-C11-N12,124.1
C11-N12-C13,116.5